Calculated bonds broken and formed (gas phase, 298.15 K, bond dissociation enthalpies in kcal/mol, machine-learned potential, ±0.5 kcal/mol)

C#COC(=O)CC(=O)O + O -> O=C(O)CC(=O)OO + C#C
Broken: O-C in C#COC(=O)CC(=O)O 110.5, O-H in O 118.6
Formed: O-O in O=C(O)CC(=O)OO 46.4, C-H in C#C 133.2
ΔH = 229.1 - 179.6 = 49.5 kcal/mol

C=COC(=O)CC(=O)O + ClCl -> C=COC(=O)CCl + O=C(O)Cl
Broken: C-C in C=COC(=O)CC(=O)O 85.6, Cl-Cl in ClCl 57.8
Formed: C-Cl in C=COC(=O)CCl 75.7, C-Cl in O=C(O)Cl 84.1
ΔH = 143.4 - 159.8 = -16.4 kcal/mol